Enthalpies of homolysis of CN(C=CN)CCF, calculated (isolated molecules, 298.15 K, machine-learned potential, ±0.5 kcal/mol)

bond: radicals formed | enthalpy of homolysis (kcal/mol)
- C-N: [CH3] + NC=C[N]CCF | 57.6
- C-N: C[N]C=CN + [CH2]CF | 59.6
- N-H: CN(C=C[NH])CCF + [H] | 81.1
- C-C: [CH2]N(C)C=CN + [CH2]F | 84.9
- C-H: CN([CH]CF)C=CN + [H] | 90.6
- C-H: [CH2]N(C=CN)CCF + [H] | 92.1
- C-N: C[N]CCF + [CH]=CN | 94.5
- C-H: CN(C=CN)C[CH]F + [H] | 100.4
- C-N: [CH]=CN(C)CCF + [NH2] | 101.1
- C-H: CN([C]=CN)CCF + [H] | 104.9
- C-H: CN(C=[C]N)CCF + [H] | 106.9
- C-F: [CH2]CN(C)C=CN + [F] | 113.4